Bonds broken and formed, calculated (isolated molecules, 298.15 K, bond dissociation enthalpies in kJ/mol, from a machine-learned potential, ±2 kJ/mol)

CSc1cccnc1O + O -> CO + Oc1ncccc1S; broken C-S in CSc1cccnc1O 272.1, O-H in O 496.4; formed C-O in CO 384.1, S-H in Oc1ncccc1S 332.8; ΔH 768.5 - 716.9 = 51.6 kJ/mol